**Effects of one substituent, calculated (isolated molecules, 298.15 K, ±2 kJ/mol)**

**Addition of methanol to the carbonyl group with CO**

substituent: molecule; product; reaction enthalpy (kJ/mol)
hydroxy: CC(=O)CCC(=O)O; COC(C)(O)CCC(=O)O; -29
acetoxy: CC(=O)CCC(=O)OC(C)=O; COC(C)(O)CCC(=O)OC(C)=O; -33
amino: CC(=O)CCC(N)=O; COC(C)(O)CCC(N)=O; -42
bromo: CC(=O)CCC(=O)Br; COC(C)(O)CCC(=O)Br; -36
dimethylamino: CC(=O)CCC(=O)N(C)C; COC(C)(O)CCC(=O)N(C)C; -42
methoxy: COC(=O)CCC(C)=O; COC(=O)CCC(C)(O)OC; -39

**Bond dissociation enthalpy**

substituent: molecule; product; bond dissociation enthalpy (kJ/mol)
mercapto: O=Cc1cnccc1S; O=Cc1cnc[c]c1S + [H]; 478
H: 3-formylpyridine, O=Cc1cccnc1; O=Cc1c[c]cnc1 + [H]; 475
acetoxy: CC(=O)Oc1ccncc1C=O; CC(=O)Oc1[c]cncc1C=O + [H]; 484
chloro: O=Cc1cnccc1Cl; O=Cc1cnc[c]c1Cl + [H]; 482
cyano: N#Cc1ccncc1C=O; N#Cc1[c]cncc1C=O + [H]; 482
methylsulfonyl: CS(=O)(=O)c1ccncc1C=O; CS(=O)(=O)c1[c]cncc1C=O + [H]; 478
methoxycarbonyl: COC(=O)c1ccncc1C=O; COC(=O)c1[c]cncc1C=O + [H]; 478
acetamido: CC(=O)Nc1ccncc1C=O; CC(=O)Nc1[c]cncc1C=O + [H]; 476
aminomethyl: NCc1ccncc1C=O; NCc1[c]cncc1C=O + [H]; 475
trifluoromethyl: O=Cc1cnccc1C(F)(F)F; O=Cc1cnc[c]c1C(F)(F)F + [H]; 481
bromo: O=Cc1cnccc1Br; O=Cc1cnc[c]c1Br + [H]; 480
amino: Nc1ccncc1C=O; Nc1[c]cncc1C=O + [H]; 478
acetyl: CC(=O)c1ccncc1C=O; CC(=O)c1[c]cncc1C=O + [H]; 471
isopropyl: CC(C)c1ccncc1C=O; CC(C)c1[c]cncc1C=O + [H]; 470
nitro: O=Cc1cnccc1[N+](=O)[O-]; O=Cc1cnc[c]c1[N+](=O)[O-] + [H]; 487
ethyl: CCc1ccncc1C=O; CCc1[c]cncc1C=O + [H]; 474
hydroxy: O=Cc1cnccc1O; O=Cc1cnc[c]c1O + [H]; 485
cyclopropyl: O=Cc1cnccc1C1CC1; O=Cc1cnc[c]c1C1CC1 + [H]; 471
vinyl: C=Cc1ccncc1C=O; C=Cc1[c]cncc1C=O + [H]; 472
phenyl: O=Cc1cnccc1-c1ccccc1; O=Cc1cnc[c]c1-c1ccccc1 + [H]; 477

substituent: molecule; product; bond dissociation enthalpy (kJ/mol)
methyl: Cc1cccc(OCS(C)(=O)=O)c1; Cc1c[c]ccc1 + CS(=O)(=O)C[O]; 427
methoxy: COc1cccc(OCS(C)(=O)=O)c1; COc1c[c]ccc1 + CS(=O)(=O)C[O]; 429
amino: CS(=O)(=O)COc1cccc(N)c1; CS(=O)(=O)C[O] + Nc1c[c]ccc1; 429
ethyl: CCc1cccc(OCS(C)(=O)=O)c1; CCc1c[c]ccc1 + CS(=O)(=O)C[O]; 428
hydroxymethyl: CS(=O)(=O)COc1cccc(CO)c1; CS(=O)(=O)C[O] + OCc1c[c]ccc1; 427
nitro: CS(=O)(=O)COc1cccc([N+](=O)[O-])c1; CS(=O)(=O)C[O] + O=[N+]([O-])c1c[c]ccc1; 427
ethynyl: C#Cc1cccc(OCS(C)(=O)=O)c1; C#Cc1c[c]ccc1 + CS(=O)(=O)C[O]; 427
dimethylamino: CN(C)c1cccc(OCS(C)(=O)=O)c1; CN(C)c1c[c]ccc1 + CS(=O)(=O)C[O]; 431
H: CS(=O)(=O)COc1ccccc1; CS(=O)(=O)C[O] + [c]1ccccc1; 427
carboxy: CS(=O)(=O)COc1cccc(C(=O)O)c1; CS(=O)(=O)C[O] + O=C(O)c1c[c]ccc1; 427
acetoxy: CC(=O)Oc1cccc(OCS(C)(=O)=O)c1; CC(=O)Oc1c[c]ccc1 + CS(=O)(=O)C[O]; 429
tert-butyl: CC(C)(C)c1cccc(OCS(C)(=O)=O)c1; CC(C)(C)c1c[c]ccc1 + CS(=O)(=O)C[O]; 430
methoxycarbonyl: COC(=O)c1cccc(OCS(C)(=O)=O)c1; COC(=O)c1c[c]ccc1 + CS(=O)(=O)C[O]; 427
fluoro: CS(=O)(=O)COc1cccc(F)c1; CS(=O)(=O)C[O] + Fc1c[c]ccc1; 426
acetyl: CC(=O)c1cccc(OCS(C)(=O)=O)c1; CC(=O)c1c[c]ccc1 + CS(=O)(=O)C[O]; 429
acetamido: CC(=O)Nc1cccc(OCS(C)(=O)=O)c1; CC(=O)Nc1c[c]ccc1 + CS(=O)(=O)C[O]; 430
phenyl: CS(=O)(=O)COc1cccc(-c2ccccc2)c1; CS(=O)(=O)C[O] + [c]1cccc(-c2ccccc2)c1; 427
methylsulfonyl: CS(=O)(=O)COc1cccc(S(C)(=O)=O)c1; CS(=O)(=O)C[O] + CS(=O)(=O)c1c[c]ccc1; 431
isopropyl: CC(C)c1cccc(OCS(C)(=O)=O)c1; CC(C)c1c[c]ccc1 + CS(=O)(=O)C[O]; 429
aminomethyl: CS(=O)(=O)COc1cccc(CN)c1; CS(=O)(=O)C[O] + NCc1c[c]ccc1; 429